## Effects of one substituent (computed, gas phase, 298.15 K, from a machine-learned potential, ±2 kJ/mol)

### Bond dissociation enthalpy

| substituent | molecule | product | bond dissociation enthalpy (kJ/mol) |
| --- | --- | --- | --- |
| carbamoyl | N#CN1CCN(C(N)=O)CC1 | N#CN1[CH]CN(C(N)=O)CC1 + [H] | 400.0 |
| amino | N#CN1CCN(N)CC1 | N#CN1[CH]CN(N)CC1 + [H] | 400.1 |
| bromo | N#CN1CCN(Br)CC1 | N#CN1[CH]CN(Br)CC1 + [H] | 400.6 |
| hydroxymethyl | N#CN1CCN(CO)CC1 | N#CN1[CH]CN(CO)CC1 + [H] | 401.2 |
| fluoro | N#CN1CCN(F)CC1 | N#CN1[CH]CN(F)CC1 + [H] | 401.3 |
| isopropyl | CC(C)N1CCN(C#N)CC1 | CC(C)N1C[CH]N(C#N)CC1 + [H] | 401.6 |
| ethynyl | C#CN1CCN(C#N)CC1 | C#CN1C[CH]N(C#N)CC1 + [H] | 401.9 |
| trifluoromethyl | N#CN1CCN(C(F)(F)F)CC1 | N#CN1[CH]CN(C(F)(F)F)CC1 + [H] | 402.5 |

| substituent | molecule | product | bond dissociation enthalpy (kJ/mol) |
| --- | --- | --- | --- |
| dimethylphosphino | CP(C)CSSCC(C)(C)C | CP(C)C[S] + CC(C)(C)C[S] | 265.7 |
| tert-butyl | CC(C)(C)CSSCC(C)(C)C | CC(C)(C)C[S] + CC(C)(C)C[S] | 265.9 |
| H | CSSCC(C)(C)C | C[S] + CC(C)(C)C[S] | 266.0 |
| mercapto | CC(C)(C)CSSCS | CC(C)(C)C[S] + [S]CS | 270.8 |
| fluoromethyl | CC(C)(C)CSSCCF | CC(C)(C)C[S] + FCC[S] | 271.5 |
| methoxy | COCSSCC(C)(C)C | COC[S] + CC(C)(C)C[S] | 272.1 |
| methoxycarbonyl | COC(=O)CSSCC(C)(C)C | COC(=O)C[S] + CC(C)(C)C[S] | 275.3 |
| methylsulfonyl | CC(C)(C)CSSCS(C)(=O)=O | CC(C)(C)C[S] + CS(=O)(=O)C[S] | 278.4 |

### Proton affinity

| substituent | molecule | product | proton affinity (kJ/mol) |
| --- | --- | --- | --- |
| nitro | O=C(O)c1ccc([N+](=O)[O-])nn1 | O=C(O)c1ccc([N+](=O)[O-])[nH+]n1 | 832.6 |
| formyl | O=Cc1ccc(C(=O)O)nn1 | O=Cc1ccc(C(=O)O)n[nH+]1 | 861.5 |
| carbamoyl | NC(=O)c1ccc(C(=O)O)nn1 | NC(=O)c1ccc(C(=O)O)n[nH+]1 | 871.0 |
| methylthio | CSc1ccc(C(=O)O)nn1 | CSc1ccc(C(=O)O)n[nH+]1 | 899.7 |
| methyl | Cc1ccc(C(=O)O)nn1 | Cc1ccc(C(=O)O)n[nH+]1 | 902.6 |
| hydroxymethyl | O=C(O)c1ccc(CO)nn1 | O=C(O)c1ccc(CO)[nH+]n1 | 911.4 |
| tert-butyl | CC(C)(C)c1ccc(C(=O)O)nn1 | CC(C)(C)c1ccc(C(=O)O)n[nH+]1 | 920.6 |
| aminomethyl | NCc1ccc(C(=O)O)nn1 | NCc1ccc(C(=O)O)n[nH+]1 | 932.5 |